Calculated geometry and vibrations (isolated molecules, Å, at the energy minimum)

NCCC(=O)OC(=O)CC(F)(F)F, C6H8F3NO3

Frequencies (harmonic, cm-1): 34, 45, 60, 94, 120, 132, 176, 219, 240, 260, 326, 341, 350, 381, 462, 523, 535, 543, 578, 654, 722, 747, 794, 856, 879, 915, 937, 958, 981, 1029, 1103, 1124, 1141, 1153, 1203, 1232, 1301, 1305, 1320, 1328, 1383, 1425, 1430, 1458, 1479, 1523, 1661, 1831, 1848, 3013, 3078, 3093, 3094, 3147, 3155, 3498, 3586
Zero-point energy: 4.141 eV
Entropy at 298.15 K (vibrations below 60 cm^-1 counted as 60): 477.5 J/(mol K)
Rotational constants (GHz): 1.532, 0.456, 0.406

21
NCCC(=O)OC(=O)CC(F)(F)F C6H8F3NO3
N 0.5627 1.2309 0.8864
C 1.3651 1.8125 -0.1877
C 1.7121 0.7783 -1.2611
C 0.5383 0.3856 -2.1174
O 0.4437 0.6029 -3.2847
O -0.5792 -0.1521 -1.4761
C -0.4535 -0.9880 -0.4091
O 0.5184 -1.6402 -0.1669
C -1.7598 -1.0174 0.3352
C -1.7105 -1.8229 1.6063
F -2.8919 -1.7395 2.2347
F -1.4696 -3.1134 1.3860
F -0.7824 -1.3712 2.4540
H 1.1078 0.5565 1.4099
H 0.2859 1.9508 1.5400
H 2.3077 2.2427 0.1624
H 0.7905 2.6232 -0.6366
H 2.1416 -0.1079 -0.7985
H 2.4404 1.2005 -1.9484
H -2.5312 -1.4355 -0.3099
H -2.0360 0.0043 0.5813

F[C@H]1CCS[C@H](/C=N/[C@H]2CCSCS2)C1, C10H16FNS3

Frequencies (harmonic, cm-1): 19, 40, 47, 69, 95, 133, 188, 202, 215, 260, 276, 305, 310, 329, 344, 370, 392, 431, 453, 482, 508, 557, 660, 675, 701, 704, 730, 735, 776, 807, 817, 882, 908, 928, 945, 957, 987, 1019, 1035, 1062, 1064, 1079, 1086, 1107, 1156, 1162, 1169, 1175, 1216, 1217, 1232, 1240, 1276, 1284, 1316, 1323, 1330, 1333, 1348, 1354, 1374, 1407, 1414, 1430, 1435, 1469, 1474, 1475, 1476, 1496, 1708, 2960, 3026, 3026, 3036, 3045, 3046, 3048, 3049, 3059, 3090, 3101, 3102, 3111, 3114, 3117, 3129
Zero-point energy: 6.883 eV
Entropy at 298.15 K (vibrations below 60 cm^-1 counted as 60): 522.8 J/(mol K)
Rotational constants (GHz): 0.832, 0.205, 0.197

31
F[C@H]1CCS[C@H](/C=N/[C@H]2CCSCS2)C1 C10H16FNS3
F 2.0117 3.0089 -1.6937
C 1.2283 1.8516 -1.7034
C 0.3328 1.9034 -2.9208
C -0.5320 0.6550 -3.0210
S 0.4647 -0.8288 -3.2888
C 1.5183 -0.6951 -1.8090
C 0.6964 -1.1217 -0.6320
N 0.4186 -0.3348 0.3245
C -0.4446 -0.8523 1.3658
C 0.1324 -0.4911 2.7250
C -0.6780 -1.0335 3.8935
S -2.3107 -0.2829 4.0633
C -2.9628 -0.7542 2.4553
S -2.0618 -0.0769 1.0461
C 2.1842 0.6728 -1.6863
H 0.6333 1.8651 -0.7922
H -0.3023 2.7874 -2.8458
H 0.9480 2.0011 -3.8166
H -1.1991 0.7093 -3.8796
H -1.1460 0.5253 -2.1276
H 2.2852 -1.4549 -1.9747
H 0.3111 -2.1464 -0.6730
H -0.5740 -1.9413 1.2884
H 0.2210 0.5929 2.7904
H 1.1393 -0.9164 2.7705
H -0.7933 -2.1169 3.8147
H -0.1685 -0.8258 4.8330
H -3.0084 -1.8409 2.3782
H -3.9747 -0.3602 2.3911
H 2.8782 0.7921 -2.5191
H 2.7527 0.7090 -0.7562

F[C@H]1CCS[C@@H](/C=N/[C@H]2CCSCS2)C1, C10H16FNS3

Frequencies (harmonic, cm-1): 16, 38, 46, 69, 75, 124, 139, 202, 218, 230, 285, 298, 312, 331, 344, 375, 390, 428, 452, 488, 507, 595, 613, 674, 684, 700, 715, 734, 775, 804, 817, 886, 909, 935, 948, 960, 992, 1034, 1037, 1048, 1050, 1078, 1093, 1127, 1148, 1162, 1172, 1178, 1207, 1218, 1229, 1238, 1254, 1291, 1296, 1312, 1319, 1329, 1356, 1378, 1387, 1393, 1399, 1410, 1435, 1469, 1474, 1474, 1485, 1503, 1720, 3026, 3036, 3039, 3046, 3047, 3048, 3052, 3066, 3069, 3076, 3097, 3100, 3103, 3110, 3122, 3130
Zero-point energy: 6.880 eV
Entropy at 298.15 K (vibrations below 60 cm^-1 counted as 60): 529.3 J/(mol K)
Rotational constants (GHz): 1.173, 0.157, 0.149

31
F[C@H]1CCS[C@@H](/C=N/[C@H]2CCSCS2)C1 C10H16FNS3
F -4.3284 1.1670 -2.0492
C -2.9711 1.0223 -2.3506
C -2.4174 2.3782 -2.7556
C -1.9320 3.1753 -1.5587
S -0.4200 2.4402 -0.8700
C -0.7958 0.6645 -1.1075
C -0.1569 -0.0587 0.0350
N 0.8323 -0.8268 -0.1630
C 1.4664 -1.5089 0.9407
C 2.8877 -0.9710 1.0793
C 3.7830 -1.8310 1.9599
S 3.2953 -1.8797 3.6965
C 1.6291 -2.5111 3.4611
S 0.5349 -1.4305 2.5185
C -2.3020 0.4285 -1.1221
H -2.9204 0.3318 -3.1930
H -1.5891 2.2375 -3.4518
H -3.2077 2.9119 -3.2847
H -1.6509 4.1866 -1.8454
H -2.7050 3.2430 -0.7944
H -0.3312 0.3157 -2.0296
H -0.5901 0.1305 1.0211
H 1.5134 -2.5671 0.6677
H 2.8432 0.0501 1.4596
H 3.3137 -0.9412 0.0738
H 3.8234 -2.8527 1.5758
H 4.7987 -1.4387 1.9591
H 1.6663 -3.4947 2.9912
H 1.1840 -2.6159 4.4480
H -2.5069 -0.6416 -1.0753
H -2.7466 0.8864 -0.2364

CS[C@]1(F)[C@H](Br)[C@H](C)CC[C@]1(Br)C(F)(F)F, C9H12Br2F4S

Frequencies (harmonic, cm-1): 62, 72, 86, 93, 125, 140, 160, 170, 182, 191, 210, 216, 239, 259, 266, 275, 301, 312, 322, 351, 389, 420, 496, 510, 539, 577, 591, 643, 674, 737, 740, 760, 816, 870, 923, 935, 975, 985, 995, 1004, 1024, 1070, 1088, 1111, 1131, 1153, 1167, 1203, 1235, 1244, 1265, 1278, 1309, 1331, 1346, 1365, 1379, 1389, 1403, 1427, 1475, 1485, 1493, 1497, 1510, 1512, 3047, 3049, 3058, 3060, 3070, 3101, 3117, 3117, 3121, 3138, 3160, 3187
Zero-point energy: 5.562 eV
Entropy at 298.15 K (vibrations below 60 cm^-1 counted as 60): 555.6 J/(mol K)
Rotational constants (GHz): 0.444, 0.249, 0.219

28
CS[C@]1(F)[C@H](Br)[C@H](C)CC[C@]1(Br)C(F)(F)F C9H12Br2F4S
C -1.9921 1.6550 2.0029
S -0.3889 1.4121 1.2170
C -0.4415 -0.3700 0.7971
F -1.2768 -1.0009 1.6869
C 0.9558 -0.9969 0.9459
Br 1.5967 -0.8440 2.7740
C 2.0114 -0.5512 -0.0699
C 2.5367 0.8743 0.0676
C 1.4535 -0.8166 -1.4730
C 0.0814 -0.1899 -1.6807
C -0.9445 -0.6617 -0.6500
Br -1.2058 -2.6063 -0.8277
C -2.3237 -0.0689 -0.9993
F -2.7433 -0.5170 -2.1839
F -3.2554 -0.3697 -0.0996
F -2.2748 1.2624 -1.1010
H -2.1157 0.9600 2.8260
H -2.8168 1.5783 1.3040
H -1.9425 2.6699 2.3918
H 0.8056 -2.0674 0.8324
H 2.8559 -1.2240 0.0907
H 3.4086 0.9875 -0.5764
H 1.8042 1.6212 -0.2331
H 2.8370 1.0895 1.0906
H 1.3868 -1.8905 -1.6478
H 2.1431 -0.4116 -2.2144
H 0.1406 0.8969 -1.5945
H -0.2955 -0.4203 -2.6758

CS[C@]1(F)[C@H](Br)[C@@H](C)CC[C@]1(Br)C(F)(F)F, C9H12Br2F4S

Frequencies (harmonic, cm-1): 62, 70, 80, 83, 110, 142, 154, 170, 177, 196, 211, 220, 230, 243, 256, 270, 308, 318, 328, 339, 379, 404, 476, 496, 539, 563, 597, 611, 674, 731, 738, 754, 854, 864, 926, 946, 974, 986, 994, 1004, 1039, 1076, 1116, 1129, 1146, 1155, 1182, 1196, 1211, 1240, 1267, 1282, 1303, 1314, 1337, 1364, 1384, 1389, 1404, 1419, 1474, 1486, 1491, 1494, 1503, 1510, 3029, 3036, 3046, 3058, 3068, 3093, 3108, 3115, 3118, 3142, 3159, 3182
Zero-point energy: 5.551 eV
Entropy at 298.15 K (vibrations below 60 cm^-1 counted as 60): 560.4 J/(mol K)
Rotational constants (GHz): 0.439, 0.252, 0.213

28
CS[C@]1(F)[C@H](Br)[C@@H](C)CC[C@]1(Br)C(F)(F)F C9H12Br2F4S
C 2.3381 -1.3620 -2.1084
S 1.5745 0.0651 -1.3177
C 0.0152 -0.6709 -0.6861
F -0.2799 -1.7967 -1.4098
C -1.1230 0.3443 -0.8725
Br -1.3890 0.6831 -2.7702
C -0.9035 1.6267 -0.0768
C -2.0458 2.6168 -0.2512
C -0.7611 1.2589 1.4032
C 0.3045 0.2068 1.6662
C 0.1078 -1.0490 0.8192
Br -1.5719 -1.9366 1.3359
C 1.2008 -2.0790 1.1711
F 1.0969 -2.4528 2.4480
F 1.1394 -3.1746 0.4210
F 2.4258 -1.5646 1.0308
H 2.5584 -2.1543 -1.4015
H 1.7110 -1.7274 -2.9142
H 3.2697 -0.9766 -2.5172
H -2.0495 -0.1353 -0.5655
H 0.0261 2.0883 -0.4240
H -2.1240 2.9649 -1.2777
H -2.9946 2.1538 0.0261
H -1.8899 3.4796 0.3958
H -0.5147 2.1594 1.9670
H -1.7258 0.9056 1.7733
H 0.3140 -0.0778 2.7170
H 1.2906 0.6042 1.4183

CS[C@]1(F)[C@H](Br)[C@@H](C)CC[C@@]1(Br)C(F)(F)F, C9H12Br2F4S

Frequencies (harmonic, cm-1): 52, 55, 76, 89, 112, 142, 170, 176, 185, 201, 212, 221, 226, 240, 261, 268, 302, 320, 326, 352, 385, 404, 477, 494, 548, 558, 596, 616, 676, 716, 739, 795, 851, 861, 925, 942, 958, 984, 992, 1016, 1034, 1064, 1118, 1126, 1149, 1158, 1175, 1182, 1204, 1244, 1268, 1279, 1299, 1322, 1345, 1357, 1375, 1385, 1403, 1419, 1470, 1490, 1493, 1499, 1506, 1510, 3033, 3038, 3056, 3059, 3068, 3102, 3110, 3126, 3141, 3149, 3154, 3169
Zero-point energy: 5.554 eV
Entropy at 298.15 K (vibrations below 60 cm^-1 counted as 60): 559.8 J/(mol K)
Rotational constants (GHz): 0.458, 0.245, 0.207

28
CS[C@]1(F)[C@H](Br)[C@@H](C)CC[C@@]1(Br)C(F)(F)F C9H12Br2F4S
C -0.9067 3.1687 1.5551
S -0.3026 1.4798 1.6987
C -0.3754 0.9454 -0.0605
F -1.0310 1.8924 -0.8036
C -1.1526 -0.3771 -0.1535
Br -2.9864 -0.0843 0.4393
C -0.4719 -1.5040 0.6175
C -1.2219 -2.8222 0.4946
C 0.9596 -1.6688 0.0956
C 1.7610 -0.3688 0.1025
C 1.0585 0.7713 -0.6357
Br 2.0917 2.4083 -0.3572
C 1.1061 0.5706 -2.1690
F 0.3961 -0.5016 -2.5587
F 0.6402 1.6069 -2.8494
F 2.3610 0.3504 -2.5667
H -1.9299 3.1787 1.1940
H -0.8729 3.5575 2.5710
H -0.2630 3.7633 0.9147
H -1.2699 -0.6468 -1.1980
H -0.4345 -1.2105 1.6708
H -2.2244 -2.7530 0.9085
H -1.3036 -3.1175 -0.5530
H -0.6832 -3.6066 1.0250
H 1.4771 -2.3930 0.7262
H 0.9265 -2.0946 -0.9074
H 2.7489 -0.5131 -0.3300
H 1.9033 -0.0311 1.1293